**Bond lengths and angles (computed, gas phase, atoms numbered as in the SMILES, hydrogens last)**

CC[P@H]Br

bond: length (Å)
- C1-C2: 1.521
- C2-P3: 1.839
- P3-Br4: 2.234

angle: value (degrees)
- C1-C2-P3: 117.4
- C2-P3-Br4: 101.1

N#CC[C@H]1C(=O)NC(=O)[C@@H]1Oc1ccccc1

bond: length (Å)
- N1#C2: 1.156
- C2-C3: 1.463
- C3-C4: 1.525
- C4-C5: 1.521
- C5=O6: 1.202
- C5-N7: 1.382
- N7-C8: 1.386
- C8=O9: 1.200
- C8-C10: 1.535
- C10-O11: 1.401
- O11-C12: 1.378
- C12:C13: 1.392
- C13:C14: 1.387
- C14:C15: 1.393
- C15:C16: 1.388
- C16:C17: 1.394
- C10-C4: 1.525
- C17:C12: 1.388

angle: value (degrees)
- N1-C2-C3: 176.7
- C2-C3-C4: 111.2
- C3-C4-C5: 112.5
- C3-C4-C10: 116.6
- C5-C4-C10: 104.6
- C4-C5-O6: 127.0
- C4-C5-N7: 107.0
- O6-C5-N7: 126.0
- C5-N7-C8: 114.4
- N7-C8-O9: 125.7
- N7-C8-C10: 106.5
- O9-C8-C10: 127.7
- C8-C10-O11: 113.7
- C8-C10-C4: 103.9

CCCCC1CC1

bond: length (Å)
- C1-C2: 1.522
- C2-C3: 1.521
- C3-C4: 1.523
- C4-C5: 1.505
- C5-C6: 1.500
- C6-C7: 1.507
- C7-C5: 1.502

angle: value (degrees)
- C1-C2-C3: 112.5
- C2-C3-C4: 113.2
- C3-C4-C5: 112.7
- C4-C5-C6: 119.9
- C4-C5-C7: 119.1
- C6-C5-C7: 60.3
- C5-C6-C7: 59.9
- C6-C7-C5: 59.8

CN(C)[C@H]1CC[C@@H](S(C)(=O)=O)C[C@H]1S(C)(=O)=O

bond: length (Å)
- C1-N2: 1.456
- N2-C3: 1.454
- N2-C4: 1.469
- C4-C5: 1.539
- C5-C6: 1.531
- C6-C7: 1.531
- C7-S8: 1.790
- S8-C9: 1.767
- S8=O10: 1.437
- S8=O11: 1.434
- C7-C12: 1.527
- C12-C13: 1.523
- C13-S14: 1.791
- S14-C15: 1.764
- S14=O16: 1.438
- S14=O17: 1.436
- C13-C4: 1.531

angle: value (degrees)
- C1-N2-C3: 109.8
- C1-N2-C4: 110.6
- C3-N2-C4: 117.2
- N2-C4-C5: 117.3
- N2-C4-C13: 113.2
- C5-C4-C13: 108.2
- C4-C5-C6: 115.5
- C5-C6-C7: 111.9
- C6-C7-S8: 106.9
- C6-C7-C12: 112.6
- S8-C7-C12: 110.9
- C7-S8-C9: 104.9
- C7-S8-O10: 107.6
- C7-S8-O11: 107.8

C[S@](=O)/C=C/C=N/CCO

bond: length (Å)
- C1-S2: 1.800
- S2=O3: 1.477
- S2-C4: 1.773
- C4=C5: 1.336
- C5-C6: 1.456
- C6=N7: 1.272
- N7-C8: 1.451
- C8-C9: 1.519
- C9-O10: 1.411

angle: value (degrees)
- C1-S2-O3: 107.1
- C1-S2-C4: 95.7
- O3-S2-C4: 107.4
- S2-C4-C5: 119.6
- C4-C5-C6: 122.1
- C5-C6-N7: 121.1
- C6-N7-C8: 117.8
- N7-C8-C9: 108.3
- C8-C9-O10: 111.0

C[S@](=O)/C=C\C=N/CCO

bond: length (Å)
- C1-S2: 1.799
- S2=O3: 1.479
- S2-C4: 1.781
- C4=C5: 1.340
- C5-C6: 1.466
- C6=N7: 1.276
- N7-C8: 1.458
- C8-C9: 1.517
- C9-O10: 1.410

angle: value (degrees)
- C1-S2-O3: 106.8
- C1-S2-C4: 95.1
- O3-S2-C4: 105.5
- S2-C4-C5: 125.0
- C4-C5-C6: 124.0
- C5-C6-N7: 126.7
- C6-N7-C8: 120.2
- N7-C8-C9: 107.6
- C8-C9-O10: 110.9